**Calculated electron affinities of radicals (gas phase, 298.15 K, machine-learned potential, ±0.5 kcal/mol)**

radical	anion	electron affinity (kcal/mol)
COC(=O)[C]1C=C1C(C)=O	COC(=O)[C-]1C=C1C(C)=O	33.7
CC(=O)OCN(C)C(=O)[CH]S	CC(=O)OCN(C)C(=O)[CH-]S	39.7
CC(=O)O[C]1CC(N(C)C)CCC1=O	CC(=O)O[C-]1CC(N(C)C)CCC1=O	42.2
CC(=O)OC1CC(N(C)C)C[CH]C1=O	CC(=O)OC1CC(N(C)C)C[CH-]C1=O	45.8
[CH2]C(=O)OC1CC(N(C)C)CCC1=O	[CH2-]C(=O)OC1CC(N(C)C)CCC1=O	48.4
CN(C)C1CCN(C[O])C1	CN(C)C1CCN(C[O-])C1	49.1
[CH2]C(=O)C1=CC1C(=O)OC	[CH2-]C(=O)C1=CC1C(=O)OC	53.1
[CH2]C(=O)OCN(C)C(=O)CS	[CH2-]C(=O)OCN(C)C(=O)CS	55.4
[CH2]C(=O)CC(=O)OCCO	[CH2-]C(=O)CC(=O)OCCO	60.5
CC(=O)OCN(C)C(=O)C[S]	CC(=O)OCN(C)C(=O)C[S-]	60.6
CC(=O)CC(=O)OCC[O]	CC(=O)CC(=O)OCC[O-]	60.7
CC(C)(C)CNC(=O)[CH]P(=O)(O)O	CC(C)(C)CNC(=O)[CH-]P(=O)(O)O	67.8
O=C([CH]C(F)(F)F)OCCl	O=C([CH-]C(F)(F)F)OCCl	69.6
CC(=O)[CH]C(=O)OCCO	CC(=O)[CH-]C(=O)OCCO	72.0
CC(C)(C)CNC(=O)CP([O])(=O)O	CC(C)(C)CNC(=O)CP(=O)([O-])O	108.4